Computed electron affinities of radicals (gas phase, 298.15 K, ±2 kJ/mol)

radical: anion; electron affinity (kJ/mol)
C=CN1CCC([N+](=O)[O-])[CH]C1=O: C=CN1CCC([N+](=O)[O-])[CH-]C1=O; 252.1
CC(=S)C([NH])=O: CC(=S)C([NH-])=O; 312.2
CC(C)COC(=O)[C](O)O: CC(C)COC(=O)[C-](O)O; 85.4
CC(C)COC(=O)C([O])O: CC(C)COC(=O)C([O-])O; 273.9
[CH2]C(=O)Nc1ccc(C2CC2)s1: [CH2-]C(=O)Nc1ccc(C2CC2)s1; 194.0
CC(=O)[N]c1ccc(C2CC2)s1: CC(=O)[N-]c1ccc(C2CC2)s1; 231.2
[O]C(=O)c1cccnc1C(=O)OO: O=C([O-])c1cccnc1C(=O)OO; 446.4
[O]OC(=O)c1ncccc1C(=O)O: O=C(O)c1cccnc1C(=O)O[O-]; 288.4
[CH2]C(=O)OCNC(=O)NCCO: [CH2-]C(=O)OCNC(=O)NCCO; 249.8
CC(=O)OC[N]C(=O)NCCO: CC(=O)OC[N-]C(=O)NCCO; 302.8
CC(=O)OCNC(=O)[N]CCO: CC(=O)OCNC(=O)[N-]CCO; 290.4
CSCC[C](C)C#N: CSCC[C-](C)C#N; 132.4
N#CC(N)(Cc1ccc([NH])cc1)C(=O)O: N#CC(N)(Cc1ccc([NH-])cc1)C(=O)O; 221.3
N#CC(N)(Cc1ccc(N)cc1)C([O])=O: N#CC(N)(Cc1ccc(N)cc1)C(=O)[O-]; 408.6
CN(C)CC([O])(C#N)CCl: CN(C)CC([O-])(C#N)CCl; 298.5